Computed conformers (isolated molecules, atoms numbered as in the SMILES, hydrogens last, ±0.4 kJ/mol)

O=C(O)[C@@]1(OCC(F)(F)F)C[C@@H]2NCO[C@H]2CN1

| conformer | shape | energy above the lowest (kJ/mol) |
| --- | --- | --- |
| 1 | O1-C2-O3-H19 -2°; O1-C2-C4-O5 102°; C2-C4-O5-C6 -174°; C4-O5-C6-C7 132°; O5-C6-C7-F8 179°; C2 on C4 axial; O5 on C4 equatorial; N13 on C12 equatorial; O15 on C16 equatorial | 0.00 |
| 2 | O1-C2-O3-H19 -178°; O1-C2-C4-O5 -94°; C2-C4-O5-C6 58°; C4-O5-C6-C7 129°; O5-C6-C7-F8 57°; C2 on C4 axial; O5 on C4 equatorial; N13 on C12 equatorial; O15 on C16 equatorial; hydrogen bond O3-H···N18 1.93 Å | 0.74 |
| 3 | O1-C2-O3-H19 178°; O1-C2-C4-O5 -174°; C2-C4-O5-C6 -174°; C4-O5-C6-C7 136°; O5-C6-C7-F8 58°; C2 on C4 axial; O5 on C4 equatorial; N13 on C12 equatorial; O15 on C16 equatorial; hydrogen bond O3-H···O5 1.86 Å | 4.91 |
| 4 | O1-C2-O3-H19 1°; O1-C2-C4-O5 -5°; C2-C4-O5-C6 -60°; C4-O5-C6-C7 -129°; O5-C6-C7-F8 62°; C2 on C4 axial; O5 on C4 equatorial; N13 on C12 equatorial; O15 on C16 equatorial | 5.81 |
| 5 | O1-C2-O3-H19 1°; O1-C2-C4-O5 153°; C2-C4-O5-C6 -63°; C4-O5-C6-C7 -148°; O5-C6-C7-F8 63° | 7.86 |

O=C(O)[C@@]1(OCC(F)(F)F)C[C@H]2NCO[C@@H]2CN1

| conformer | shape | energy above the lowest (kJ/mol) |
| --- | --- | --- |
| 1 | O1-C2-O3-H19 1°; O1-C2-C4-O5 -9°; C2-C4-O5-C6 -63°; C4-O5-C6-C7 -148°; O5-C6-C7-F8 -59°; C2 on C4 equatorial; O5 on C4 axial; N13 on C12 equatorial; O15 on C16 equatorial | 0.00 |
| 2 | O1-C2-O3-H19 177°; O1-C2-C4-O5 -39°; C2-C4-O5-C6 60°; C4-O5-C6-C7 151°; O5-C6-C7-F8 59°; C2 on C4 equatorial; O5 on C4 axial; N13 on C12 equatorial; O15 on C16 equatorial; hydrogen bond O3-H···N18 1.97 Å | 6.60 |
| 3 | O1-C2-O3-H19 175°; O1-C2-C4-O5 -25°; C2-C4-O5-C6 -50°; C4-O5-C6-C7 -118°; O5-C6-C7-F8 -54°; C2 on C4 equatorial; O5 on C4 axial; N13 on C12 equatorial; O15 on C16 equatorial; hydrogen bond O3-H···N18 2.00 Å | 9.63 |
| 4 | O1-C2-O3-H19 176°; O1-C2-C4-O5 -38°; C2-C4-O5-C6 58°; C4-O5-C6-C7 141°; O5-C6-C7-F8 -64°; C2 on C4 equatorial; O5 on C4 axial; N13 on C12 equatorial; O15 on C16 equatorial; hydrogen bond O3-H···N18 1.97 Å | 12.01 |
| 5 | O1-C2-O3-H19 179°; O1-C2-C4-O5 -31°; C2-C4-O5-C6 -37°; C4-O5-C6-C7 -71°; O5-C6-C7-F8 -167°; C2 on C4 equatorial; O5 on C4 axial; N13 on C12 equatorial; O15 on C16 equatorial; hydrogen bond O3-H···N18 1.96 Å | 13.99 |

O=C(O)[C@@]1([N+](=O)[O-])C[C@@H](C#CCO)C[C@H]2CCC[C@@H]21

| conformer | shape | energy above the lowest (kJ/mol) |
| --- | --- | --- |
| 1 | O1-C2-O3-H20 -4°; O1-C2-C4-N5 128°; C2-C4-N5-O6 146°; C11-C12-O13-H26 -50°; C2 on C4 equatorial; N5 on C4 axial; C10 on C9 equatorial; C16 on C15 equatorial; C18 on C19 equatorial | 0.00 |
| 2 | O1-C2-O3-H20 -4°; O1-C2-C4-N5 128°; C2-C4-N5-O6 146°; C11-C12-O13-H26 51°; C2 on C4 equatorial; N5 on C4 axial; C10 on C9 equatorial; C16 on C15 equatorial; C18 on C19 equatorial | 0.13 |
| 3 | O1-C2-O3-H20 2°; O1-C2-C4-N5 -148°; C2-C4-N5-O6 61°; C11-C12-O13-H26 -52°; C2 on C4 equatorial; N5 on C4 axial; C10 on C9 equatorial; C16 on C15 equatorial; C18 on C19 equatorial | 3.51 |
| 4 | O1-C2-O3-H20 2°; O1-C2-C4-N5 -149°; C2-C4-N5-O6 -119°; C11-C12-O13-H26 -48°; C2 on C4 equatorial; N5 on C4 axial; C10 on C9 equatorial; C16 on C15 equatorial; C18 on C19 equatorial | 3.60 |
| 5 | O1-C2-O3-H20 -4°; O1-C2-C4-N5 128°; C2-C4-N5-O6 147°; C11-C12-O13-H26 -179°; C2 on C4 equatorial; N5 on C4 axial; C10 on C9 equatorial; C16 on C15 equatorial; C18 on C19 equatorial | 7.11 |

O=C(O)[C@@]1([N+](=O)[O-])C[C@H](C#CCO)C[C@@H]2CCC[C@@H]21

| conformer | shape | energy above the lowest (kJ/mol) |
| --- | --- | --- |
| 1 | O1-C2-O3-H20 -4°; O1-C2-C4-N5 126°; C2-C4-N5-O6 -48°; C11-C12-O13-H26 -51°; C2 on C4 axial; N5 on C4 equatorial; C10 on C9 equatorial; C16 on C15 equatorial; C18 on C19 axial | 0.00 |
| 2 | O1-C2-O3-H20 -4°; O1-C2-C4-N5 125°; C2-C4-N5-O6 135°; C11-C12-O13-H26 -50°; C2 on C4 axial; N5 on C4 equatorial; C10 on C9 equatorial; C16 on C15 equatorial; C18 on C19 axial | 0.03 |
| 3 | O1-C2-O3-H20 -4°; O1-C2-C4-N5 126°; C2-C4-N5-O6 134°; C11-C12-O13-H26 -179°; C2 on C4 axial; N5 on C4 equatorial; C10 on C9 equatorial; C16 on C15 equatorial; C18 on C19 axial | 6.09 |
| 4 | O1-C2-O3-H20 2°; O1-C2-C4-N5 -69°; C2-C4-N5-O6 136°; C11-C12-O13-H26 53°; C2 on C4 axial; N5 on C4 equatorial; C10 on C9 equatorial; C16 on C15 equatorial; C18 on C19 axial | 6.35 |
| 5 | O1-C2-O3-H20 3°; O1-C2-C4-N5 -70°; C2-C4-N5-O6 -47°; C11-C12-O13-H26 49°; C2 on C4 axial; N5 on C4 equatorial; C10 on C9 equatorial; C16 on C15 equatorial; C18 on C19 axial | 7.17 |

O=C(O)[C@@]1([N+](=O)[O-])CCCC[C@@H]2NCS[C@@]21C#COC(F)(F)F

| conformer | shape | energy above the lowest (kJ/mol) |
| --- | --- | --- |
| 1 | O1-C2-O3-H24 -5°; O1-C2-C4-N5 125°; C2-C4-N5-O6 152°; C18-O19-C20-F21 60° | 0.00 |
| 2 | O1-C2-O3-H24 -6°; O1-C2-C4-N5 107°; C2-C4-N5-O6 -10°; C18-O19-C20-F21 -60° | 3.67 |
| 3 | O1-C2-O3-H24 1°; O1-C2-C4-N5 -117°; C2-C4-N5-O6 -159°; C18-O19-C20-F21 -60°; hydrogen bond N13-H···O6 2.10 Å | 6.78 |
| 4 | O1-C2-O3-H24 4°; O1-C2-C4-N5 -91°; C2-C4-N5-O6 -3°; C18-O19-C20-F21 61° | 8.09 |

O=C(O)[C@@]1([N+](=O)[O-])CCCC[C@@H]2NCS[C@]21C#COC(F)(F)F

| conformer | shape | energy above the lowest (kJ/mol) |
| --- | --- | --- |
| 1 | O1-C2-O3-H24 -166°; O1-C2-C4-N5 -167°; C2-C4-N5-O6 134°; C18-O19-C20-F21 60°; hydrogen bond O3-H···O7 1.77 Å | 0.00 |
| 2 | O1-C2-O3-H24 -3°; O1-C2-C4-N5 149°; C2-C4-N5-O6 -59°; C18-O19-C20-F21 -179° | 6.00 |
| 3 | O1-C2-O3-H24 -166°; O1-C2-C4-N5 -167°; C2-C4-N5-O6 -50°; C18-O19-C20-F21 179°; hydrogen bond O3-H···O6 1.77 Å | 16.22 |
| 4 | O1-C2-O3-H24 -167°; O1-C2-C4-N5 -169°; C2-C4-N5-O6 -44°; C18-O19-C20-F21 60°; hydrogen bond O3-H···O6 1.72 Å | 18.60 |
| 5 | O1-C2-O3-H24 4°; O1-C2-C4-N5 -12°; C2-C4-N5-O6 112°; C18-O19-C20-F21 -180° | 19.30 |